**Bond dissociation enthalpy by substituent (computed, gas phase, 298.15 K, ±3 kJ/mol)**

substituent	molecule	product	bond dissociation enthalpy (kJ/mol)
cyclopropyl	CC(=O)CNS(=O)(=O)c1cccc(C2CC2)c1	CC(=O)[CH]NS(=O)(=O)c1cccc(C2CC2)c1 + [H]	344.2
methyl	CC(=O)CNS(=O)(=O)c1cccc(C)c1	CC(=O)[CH]NS(=O)(=O)c1cccc(C)c1 + [H]	347.0
isopropyl	CC(=O)CNS(=O)(=O)c1cccc(C(C)C)c1	CC(=O)[CH]NS(=O)(=O)c1cccc(C(C)C)c1 + [H]	347.3
hydroxy	CC(=O)CNS(=O)(=O)c1cccc(O)c1	CC(=O)[CH]NS(=O)(=O)c1cccc(O)c1 + [H]	347.9
carbamoyl	CC(=O)CNS(=O)(=O)c1cccc(C(N)=O)c1	CC(=O)[CH]NS(=O)(=O)c1cccc(C(N)=O)c1 + [H]	349.9
hydroxymethyl	CC(=O)CNS(=O)(=O)c1cccc(CO)c1	CC(=O)[CH]NS(=O)(=O)c1cccc(CO)c1 + [H]	350.7
cyano	CC(=O)CNS(=O)(=O)c1cccc(C#N)c1	CC(=O)[CH]NS(=O)(=O)c1cccc(C#N)c1 + [H]	351.3
acetyl	CC(=O)CNS(=O)(=O)c1cccc(C(C)=O)c1	CC(=O)[CH]NS(=O)(=O)c1cccc(C(C)=O)c1 + [H]	351.3
trifluoromethyl	CC(=O)CNS(=O)(=O)c1cccc(C(F)(F)F)c1	CC(=O)[CH]NS(=O)(=O)c1cccc(C(F)(F)F)c1 + [H]	351.6
acetamido	CC(=O)CNS(=O)(=O)c1cccc(NC(C)=O)c1	CC(=O)[CH]NS(=O)(=O)c1cccc(NC(C)=O)c1 + [H]	352.9
nitro	CC(=O)CNS(=O)(=O)c1cccc([N+](=O)[O-])c1	CC(=O)[CH]NS(=O)(=O)c1cccc([N+](=O)[O-])c1 + [H]	353.2
methylsulfonyl	CC(=O)CNS(=O)(=O)c1cccc(S(C)(=O)=O)c1	CC(=O)[CH]NS(=O)(=O)c1cccc(S(C)(=O)=O)c1 + [H]	357.8